Electron affinities of radicals (calculated, isolated molecules, 298.15 K, from a machine-learned potential, ±0.5 kcal/mol):

radical: anion | electron affinity (kcal/mol)
c1occ2c1CC[N]2: c1occ2c1CC[N-]2 | 24.1